**Calculated deprotonation enthalpies (gas phase, 298.15 K, ±0.5 kcal/mol)**

CCC1CCC(CO)CC1

ion formed	atom	deprotonation enthalpy (kcal/mol)
CCC1CCC(C[O-])CC1	O	375.1

CS(=O)N1CCN=N1

ion formed	atom	deprotonation enthalpy (kcal/mol)
[CH2-]S(=O)N1CCN=N1	C	360.0

O=C1CC(C2CC2)CN1Cl

ion formed	atom	deprotonation enthalpy (kcal/mol)
O=C1[CH-]C(C2CC2)CN1Cl	C	361.2

NCN1CCOC(Cl)C1

ion formed	atom	deprotonation enthalpy (kcal/mol)
[NH-]CN1CCOC(Cl)C1	N	382.4

O=P(O)(O)Oc1cccc(-c2ccco2)c1

ion formed	atom	deprotonation enthalpy (kcal/mol)
O=P([O-])(O)Oc1cccc(-c2ccco2)c1	O	320.6

FC(F)(F)c1cocc1S

ion formed	atom	deprotonation enthalpy (kcal/mol)
FC(F)(F)c1cocc1[S-]	S	334.5

COC1CCCC(OO)C1

ion formed	atom	deprotonation enthalpy (kcal/mol)
COC1CCCC(O[O-])C1	O	366.6

N#Cc1nc2ccc(C=O)cc2[nH]1

ion formed	atom	deprotonation enthalpy (kcal/mol)
N#Cc1nc2ccc(C=O)cc2[n-]1	N	315.1

Clc1ccc(C2CN=NN2)cc1

ion formed	atom	deprotonation enthalpy (kcal/mol)
Clc1ccc(C2CN=N[N-]2)cc1	N	350.6

CC1CCC1CCO

ion formed	atom	deprotonation enthalpy (kcal/mol)
CC1CCC1CC[O-]	O	374.0

C#Cc1c[nH]c(Cl)n1

ion formed	atom	deprotonation enthalpy (kcal/mol)
C#Cc1c[n-]c(Cl)n1	N	330.8
[C-]#Cc1c[nH]c(Cl)n1	C	372.2